**Enthalpies of isomers, computed (gas phase, 298.15 K, ±0.3 kcal/mol)**

**C13H13N5O2**

isomer: ΔH relative to the lowest isomer listed (kcal/mol)
- C(=N/O/C=C/[C@H]1CCc2ncncc2C1)/c1nnco1: 2.5
- C(=C/[C@H]1CCc2ncncc2C1)/O/N=C\c1nnco1: 1.4
- C(=C/[C@H]1CCc2ncncc2C1)/O/N=C/c1nnco1: 0.4
- C(=C\[C@H]1CCc2ncncc2C1)/O/N=C/c1nnco1: 0.0

**C6H9ClO**

- O=C[C@H](Cl)CC1CC1: 8.4
- C=C[C@H]1C[C@H](Cl)CO1: 3.6
- C=C[C@H]1CO[C@H](Cl)C1: 0.0

**C7H10F3O3P**

- CP(C)CC(=O)/C=C(/O)OC(F)(F)F: 14.9
- CP(C)CC(=O)/C=C(\O)OC(F)(F)F: 0.0

**C9H18N2O2**

- CCO[C@H]1CC[C@H]2N[C@@H](O)N[C@@H]2C1: 3.2
- CCO[C@H]1CC[C@H]2N[C@H](O)N[C@H]2C1: 1.5
- CCO[C@H]1CC[C@@H]2N[C@H](O)N[C@H]2C1: 0.1
- CCO[C@H]1CC[C@H]2N[C@H](O)N[C@@H]2C1: 0.0